**Computed torsional energies (gas phase, the rest relaxed at each angle, atoms numbered as in the SMILES, hydrogens last, ±0.4 kJ/mol)**

COCC(Cl)Cl:

C1-O2-C3-C4 angle (degrees): torsional energy (kJ/mol)
0: 30
30: 15
60: 3
90: 4
120: 3
150: 2
180: 0
210: 2
240: 3
270: 4
300: 3
330: 15

c1ccc(-c2cnco2)cc1:

C3-C4-C5-C6 angle (degrees): torsional energy (kJ/mol)
0: 0
30: 2
60: 10
90: 16
120: 9
150: 2
180: 0
210: 2
240: 9
270: 16
300: 10
330: 2

C=C=CCC=C:

0: 1
30: 3
60: 9
90: 3
120: 0
150: 5
180: 10
210: 5
240: 0
270: 3
300: 9
330: 3